Computed conformers (isolated molecules, atoms numbered as in the SMILES, hydrogens last, machine-learned potential, ±0.4 kJ/mol)

COC/C(O)=C\N(C)C

conformer: shape, ΔE (kJ/mol)
1: C1-O2-C3-C4 -74°; O2-C3-C4-O5 -40°; C3-C4-O5-H15 15°; C4-C6-N7-C8 -129°; hydrogen bond O5-H···O2 2.12 Å, 0.0
2: C1-O2-C3-C4 174°; O2-C3-C4-O5 -38°; C3-C4-O5-H15 22°; C4-C6-N7-C8 107°; hydrogen bond O5-H···O2 2.04 Å, 2.7
3: C1-O2-C3-C4 -68°; O2-C3-C4-O5 92°; C3-C4-O5-H15 -179°; C4-C6-N7-C8 -146°, 12.8
4: C1-O2-C3-C4 -73°; O2-C3-C4-O5 -47°; C3-C4-O5-H15 27°; C4-C6-N7-C8 -142°; hydrogen bond O5-H···O2 2.11 Å, 13.5

COC/C(O)=C/NC(C)=O

1: C1-O2-C3-C4 71°; O2-C3-C4-O5 48°; C3-C4-O5-H16 -19°; C4-C6-N7-C8 -179°; C6-N7-C8-C9 179°; hydrogen bond O5-H···O2 2.25 Å, 0.0
2: C1-O2-C3-C4 -179°; O2-C3-C4-O5 -173°; C3-C4-O5-H16 -155°; C4-C6-N7-C8 -31°; C6-N7-C8-C9 -178°; hydrogen bond O5-H···O10 1.66 Å, 0.1
3: C1-O2-C3-C4 -86°; O2-C3-C4-O5 174°; C3-C4-O5-H16 -158°; C4-C6-N7-C8 -30°; C6-N7-C8-C9 -177°; hydrogen bond O5-H···O10 1.66 Å, 2.7
4: C1-O2-C3-C4 -174°; O2-C3-C4-O5 48°; C3-C4-O5-H16 -27°; C4-C6-N7-C8 180°; C6-N7-C8-C9 179°; hydrogen bond O5-H···O2 2.17 Å, 2.8

COC/C(O)=C\NC(C)=O

1: C1-O2-C3-C4 72°; O2-C3-C4-O5 -151°; C3-C4-O5-H16 -172°; C4-C6-N7-C8 179°; C6-N7-C8-C9 178°; hydrogen bond N7-H···O2 2.07 Å, 0.0
2: C1-O2-C3-C4 179°; O2-C3-C4-O5 180°; C3-C4-O5-H16 180°; C4-C6-N7-C8 180°; C6-N7-C8-C9 179°; hydrogen bond N7-H···O2 2.01 Å, 1.8
3: C1-O2-C3-C4 72°; O2-C3-C4-O5 43°; C3-C4-O5-H16 -20°; C4-C6-N7-C8 167°; C6-N7-C8-C9 175°; hydrogen bond O5-H···O2 2.15 Å, 7.3
4: C1-O2-C3-C4 72°; O2-C3-C4-O5 44°; C3-C4-O5-H16 -20°; C4-C6-N7-C8 174°; C6-N7-C8-C9 -180°; hydrogen bond O5-H···O2 2.16 Å, 7.3
5: C1-O2-C3-C4 72°; O2-C3-C4-O5 -158°; C3-C4-O5-H16 43°; C4-C6-N7-C8 180°; C6-N7-C8-C9 179°; hydrogen bond N7-H···O2 2.09 Å, 9.5